Conformers (calculated, gas phase, atoms numbered as in the SMILES, hydrogens last, machine-learned potential, ±0.1 kcal/mol)

Cc1nc([C@@H](/C=N\O/C=N\O)NCN)cs1

conformer: shape | ΔE (kcal/mol)
- 1: N3-C4-C5-C6 72°; C4-C5-C6-N7 -167°; C6-N7-O8-C9 178°; N7-O8-C9-N10 175°; C9-N10-O11-H23 180° | 0.00
- 2: N3-C4-C5-C6 46°; C4-C5-C6-N7 77°; C6-N7-O8-C9 180°; N7-O8-C9-N10 -174°; C9-N10-O11-H23 180° | 2.52
- 3: N3-C4-C5-C6 -34°; C4-C5-C6-N7 -171°; C6-N7-O8-C9 -179°; N7-O8-C9-N10 174°; C9-N10-O11-H23 180° | 2.78
- 4: N3-C4-C5-C6 -49°; C4-C5-C6-N7 -161°; C6-N7-O8-C9 179°; N7-O8-C9-N10 178°; C9-N10-O11-H23 -180° | 2.93
- 5: N3-C4-C5-C6 162°; C4-C5-C6-N7 -68°; C6-N7-O8-C9 -179°; N7-O8-C9-N10 -179°; C9-N10-O11-H23 -179° | 4.17

Cc1nc([C@@H](CO)c2c(P(C)C)cc(F)c3nocc23)co1

- 1: N3-C4-C5-C6 -22°; C4-C5-C6-O7 65°; C5-C6-O7-H29 -66°; C4-C5-C8-C9 137°; C8-C9-P10-C11 -134°; hydrogen bond O7-H···N3 2.08 Å | 0.00
- 2: N3-C4-C5-C6 31°; C4-C5-C6-O7 38°; C5-C6-O7-H29 -67°; C4-C5-C8-C9 102°; C8-C9-P10-C11 -125°; hydrogen bond O7-H···N3 2.11 Å | 0.07
- 3: N3-C4-C5-C6 -46°; C4-C5-C6-O7 -175°; C5-C6-O7-H29 -67°; C4-C5-C8-C9 122°; C8-C9-P10-C11 112° | 0.50
- 4: N3-C4-C5-C6 25°; C4-C5-C6-O7 -68°; C5-C6-O7-H29 63°; C4-C5-C8-C9 -56°; C8-C9-P10-C11 128°; hydrogen bond O7-H···N3 2.05 Å | 0.63
- 5: N3-C4-C5-C6 173°; C4-C5-C6-O7 62°; C5-C6-O7-H29 70°; C4-C5-C8-C9 137°; C8-C9-P10-C11 130° | 1.24

Cc1nc(C(F)(F)SCF)c([P@@](C)CC(N)=O)nc1Cl

- 1: N3-C4-C5-F6 26°; C4-C5-S8-C9 58°; C5-S8-C9-F10 -86°; C4-C11-P12-C13 92°; C11-P12-C14-C15 -88°; hydrogen bond N16-H···N18 2.14 Å | 0.00
- 2: N3-C4-C5-F6 162°; C4-C5-S8-C9 -63°; C5-S8-C9-F10 80°; C4-C11-P12-C13 87°; C11-P12-C14-C15 -86°; hydrogen bond N16-H···N18 2.15 Å | 0.26
- 3: N3-C4-C5-F6 -110°; C4-C5-S8-C9 175°; C5-S8-C9-F10 -86°; C4-C11-P12-C13 93°; C11-P12-C14-C15 -89°; hydrogen bond N16-H···N18 2.15 Å | 0.93
- 4: N3-C4-C5-F6 -12°; C4-C5-S8-C9 -58°; C5-S8-C9-F10 84°; C4-C11-P12-C13 110°; C11-P12-C14-C15 -96°; hydrogen bond N16-H···N18 2.16 Å | 0.98
- 5: N3-C4-C5-F6 24°; C4-C5-S8-C9 74°; C5-S8-C9-F10 85°; C4-C11-P12-C13 96°; C11-P12-C14-C15 79° | 2.50

Cc1nc(C(N)=O)ccc1S(=O)(=O)c1nsc2c(Br)ccnc12

- 1: N3-C4-C5-N6 0°; C4-C5-N6-H27 -179°; C9-C10-S11-O12 -7°; C10-S11-C14-N15 119° | 0.00
- 2: N3-C4-C5-N6 1°; C4-C5-N6-H27 179°; C9-C10-S11-O12 6°; C10-S11-C14-N15 4° | 0.98
- 3: N3-C4-C5-N6 0°; C4-C5-N6-H27 2°; C9-C10-S11-O12 173°; C10-S11-C14-N15 122° | 1.60